Reaction thermochemistry, calculated (gas phase, 298.15 K, ±4 kJ/mol)

| reaction | type | reaction enthalpy (kJ/mol) |
| --- | --- | --- |
| NCCOc1cccc(F)c1 + C = CCOc1cccc(F)c1 + CN | exchange of groups with methane | 20.1 |
| NCCOc1cccc(F)c1 + ClCl = NCCOc1cccc(F)c1Cl + Cl | chlorination of the aromatic ring | -106.4 |
| NCCOc1cccc(F)c1 + ClCl = NCC(Cl)Oc1cccc(F)c1 + Cl | chlorination of a saturated carbon | -135.9 |
| NCCOc1cccc(F)c1 + ClCl = NC(Cl)COc1cccc(F)c1 + Cl | chlorination of a saturated carbon | -141.6 |
| NCCOc1cccc(F)c1 + O[N+](=O)[O-] = NCCOc1ccc([N+](=O)[O-])c(F)c1 + O | nitration of the aromatic ring with nitric acid | -102.1 |
| NCCOc1cccc(F)c1 + ClCl = NCCOc1cc(F)cc(Cl)c1 + Cl | chlorination of the aromatic ring | -120.2 |
| NCCOc1cccc(F)c1 + C = CCN + COc1cccc(F)c1 | exchange of groups with methane | 26.2 |
| NCCOc1cccc(F)c1 + O[N+](=O)[O-] = NCCOc1cc(F)ccc1[N+](=O)[O-] + O | nitration of the aromatic ring with nitric acid | -104.9 |
| C#Cc1cnccc1N=C(c1nnon1)S(C)(=O)=O + C = C#C + Cc1cnccc1N=C(c1nnon1)S(C)(=O)=O | exchange of groups with methane | 32.9 |
| C#Cc1cnccc1N=C(c1nnon1)S(C)(=O)=O + O[N+](=O)[O-] = C#Cc1cncc([N+](=O)[O-])c1N=C(c1nnon1)S(C)(=O)=O + O | nitration of the aromatic ring with nitric acid | -104.3 |
| C#Cc1cnccc1N=C(c1nnon1)S(C)(=O)=O + C = C#Cc1cnccc1N=CS(C)(=O)=O + Cc1nnon1 | exchange of groups with methane | -15.4 |
| C#Cc1cnccc1N=C(c1nnon1)S(C)(=O)=O + O[N+](=O)[O-] = C#Cc1c(N=C(c2nnon2)S(C)(=O)=O)ccnc1[N+](=O)[O-] + O | nitration of the aromatic ring with nitric acid | -98.2 |
| C#Cc1cnccc1N=C(c1nnon1)S(C)(=O)=O + ClCl = C#Cc1cncc(Cl)c1N=C(c1nnon1)S(C)(=O)=O + Cl | chlorination of the aromatic ring | -114.0 |
| C#Cc1cnccc1N=C(c1nnon1)S(C)(=O)=O + [H][H] = C#Cc1cnccc1NC(c1nnon1)S(C)(=O)=O | hydrogenation of the C=N bond | -144.3 |
| C#Cc1cnccc1N=C(c1nnon1)S(C)(=O)=O + [H][H] = C=Cc1cnccc1N=C(c1nnon1)S(C)(=O)=O | hydrogenation of the C#C bond to C=C | -169.0 |
| C#Cc1cnccc1N=C(c1nnon1)S(C)(=O)=O + ClCl = C#Cc1cnccc1N=C(c1nnon1)S(=O)(=O)CCl + Cl | chlorination of a saturated carbon | -90.9 |